Computed forces (±0.9 kJ/mol/Å), one bond to hydrogen stretched or pressed. Atoms in the order of the SMILES, hydrogens last

molecule                   bond    relaxed length (Å)  length (Å)  force on H, away from its neighbour (kJ/mol/Å)  energy above the relaxed shape (kJ/mol)
CO[C@](O)(CCl)C(=O)O       O4–H13  0.967               1.257       -524.7                                          105.7
CC(C)(C)C[C@](N)(O)C1CC1   C4–H20  1.087               1.000       363.5                                           14.5
C#CC/C(=N/CBr)OC           C9–H16  1.084               0.954       631.4                                           36.0
COC[C@H]1CC[C@@H]1c1ccco1  C1–H14  1.095               1.313       -360.6                                          48.6